**Enthalpies of isomers (computed, isolated molecules, 298.15 K)**

C12H17N (±0.6 kcal/mol)

isomer                       ΔH relative to the lowest isomer listed (kcal/mol)
CC(C)c1cccc(/C=C/CN)c1       6.0
C=C(C)[C@@H](c1ccccc1)N(C)C  18.3
CCC/C=C/c1cccc(CN)c1         7.3
CC(C)C/C=C/c1cccc(N)c1       0.0
CCc1cccc(/C=C/CCN)c1         6.1
CC/C=C/c1cccc(N(C)C)c1       15.7
C[C@@H]1CCN(Cc2ccccc2)C1     3.6
Cc1cccc(/C=C/CN(C)C)c1       16.5

C8H9NOS (±0.2 kcal/mol)

isomer              ΔH relative to the lowest isomer listed (kcal/mol)
CO/N=C/C=C\c1cccs1  2.5
CO/N=C\C=C\c1cccs1  0.6
CO/N=C\C=C/c1cccs1  3.6
CO/N=C/C=C/c1cccs1  0.0